Computed bonds broken and formed (isolated molecules, 298.15 K, bond dissociation enthalpies in kJ/mol, ±2 kJ/mol)

CC(=O)CC#N + hydrogen peroxide (OO) -> CC(=O)CO + N#CO; broken C-C in CC(=O)CC#N 472, O-O in hydrogen peroxide (OO) 210; formed C-O in CC(=O)CO 378, C-O in N#CO 492; ΔH 682 - 870 = -188 kJ/mol

NC(=O)CC(=O)C=CO + hydrogen fluoride (F) -> NF + O=CCC(=O)C=CO; broken N-C in NC(=O)CC(=O)C=CO 424, F-H in hydrogen fluoride (F) 570; formed N-F in NF 292, C-H in O=CCC(=O)C=CO 376; ΔH 994 - 668 = 326 kJ/mol

O=CC=COCC(=O)O + water (O) -> O=CC=COO + acetic acid (CC(=O)O); broken O-C in O=CC=COCC(=O)O 253, O-H in water (O) 496; formed O-O in O=CC=COO 99, C-H in acetic acid (CC(=O)O) 413; ΔH 749 - 512 = 237 kJ/mol